# Reaction enthalpies from bond strengths (computed, isolated molecules, 298.15 K, bond dissociation enthalpies in kJ/mol, ±2 kJ/mol)

COC(=O)CNc1cccc(CO)c1 + hydrogen chloride (Cl) -> COC(=O)CNc1cccc(Cl)c1 + methanol (CO): ΔH 38.3 kJ/mol
  broken: C-C in COC(=O)CNc1cccc(CO)c1 415.3, Cl-H in hydrogen chloride (Cl) 431.1
  formed: C-Cl in COC(=O)CNc1cccc(Cl)c1 406.5, C-H in methanol (CO) 401.6

COC(=O)CNc1cccc(F)c1 + hydrogen sulfide (S) -> COC(=O)CS + Nc1cccc(F)c1: ΔH 2.8 kJ/mol
  broken: C-N in COC(=O)CNc1cccc(F)c1 295.1, S-H in hydrogen sulfide (S) 380.5
  formed: C-S in COC(=O)CS 288.7, N-H in Nc1cccc(F)c1 384.1

COC(=O)CNc1cccc(S)c1 + chloromethane (CCl) -> methyl acetate (COC(C)=O) + Sc1cccc(NCCl)c1: ΔH -18.0 kJ/mol
  broken: C-C in COC(=O)CNc1cccc(S)c1 355.7, C-Cl in chloromethane (CCl) 349.7
  formed: C-C in methyl acetate (COC(C)=O) 395.3, C-Cl in Sc1cccc(NCCl)c1 328.1

COC(=O)CNc1cccc(SC)c1 + hydrogen ([H][H]) -> COC(=O)CN + methylthiobenzene (CSc1ccccc1): ΔH -29.7 kJ/mol
  broken: N-C in COC(=O)CNc1cccc(SC)c1 422.2, H-H in hydrogen ([H][H]) 435.4
  formed: N-H in COC(=O)CN 420.9, C-H in methylthiobenzene (CSc1ccccc1) 466.4